## Bond dissociation enthalpies (calculated, gas phase, 298.15 K, some bonds left out, ±0.02 eV)

### O=C(O)c1cocc1Cc1ccccc1

{"bond": "C-H", "radicals_formed": "O=C(O)c1cocc1[CH]c1ccccc1 + [H]", "bond_dissociation_enthalpy_ev": 3.615}
{"bond": "C-C", "radicals_formed": "[CH2]c1cocc1C(=O)O + [c]1ccccc1", "bond_dissociation_enthalpy_ev": 4.009}
{"bond": "C-C", "radicals_formed": "O=C(O)c1[c]coc1 + [CH2]c1ccccc1", "bond_dissociation_enthalpy_ev": 4.362}
{"bond": "C-O", "radicals_formed": "O=[C]c1cocc1Cc1ccccc1 + [OH]", "bond_dissociation_enthalpy_ev": 4.736}
{"bond": "O-H", "radicals_formed": "[O]C(=O)c1cocc1Cc1ccccc1 + [H]", "bond_dissociation_enthalpy_ev": 4.791}
{"bond": "C-H", "radicals_formed": "O=C(O)c1cocc1Cc1c[c]ccc1 + [H]", "bond_dissociation_enthalpy_ev": 4.884}
{"bond": "C-H", "radicals_formed": "O=C(O)c1cocc1Cc1[c]cccc1 + [H]", "bond_dissociation_enthalpy_ev": 4.892}
{"bond": "C-H", "radicals_formed": "O=C(O)c1cocc1Cc1cc[c]cc1 + [H]", "bond_dissociation_enthalpy_ev": 4.898}
{"bond": "C-C", "radicals_formed": "O=[C]O + [c]1cocc1Cc1ccccc1", "bond_dissociation_enthalpy_ev": 4.987}
{"bond": "C-H", "radicals_formed": "O=C(O)c1[c]occ1Cc1ccccc1 + [H]", "bond_dissociation_enthalpy_ev": 5.214}
{"bond": "C-H", "radicals_formed": "O=C(O)c1co[c]c1Cc1ccccc1 + [H]", "bond_dissociation_enthalpy_ev": 5.253}

### O=C(O)c1cocc1Cl

{"bond": "C-Cl", "radicals_formed": "O=C(O)c1[c]coc1 + [Cl]", "bond_dissociation_enthalpy_ev": 4.329}
{"bond": "C-O", "radicals_formed": "O=[C]c1cocc1Cl + [OH]", "bond_dissociation_enthalpy_ev": 4.716}
{"bond": "O-H", "radicals_formed": "[O]C(=O)c1cocc1Cl + [H]", "bond_dissociation_enthalpy_ev": 4.787}
{"bond": "C-C", "radicals_formed": "O=[C]O + Clc1[c]coc1", "bond_dissociation_enthalpy_ev": 4.901}
{"bond": "C-H", "radicals_formed": "O=C(O)c1[c]occ1Cl + [H]", "bond_dissociation_enthalpy_ev": 5.241}
{"bond": "C-H", "radicals_formed": "O=C(O)c1co[c]c1Cl + [H]", "bond_dissociation_enthalpy_ev": 5.304}

### O=C(O)c1cocc1S

{"bond": "S-H", "radicals_formed": "O=C(O)c1cocc1[S] + [H]", "bond_dissociation_enthalpy_ev": 3.487}
{"bond": "C-S", "radicals_formed": "O=C(O)c1[c]coc1 + [SH]", "bond_dissociation_enthalpy_ev": 4.157}
{"bond": "C-O", "radicals_formed": "O=[C]c1cocc1S + [OH]", "bond_dissociation_enthalpy_ev": 4.760}
{"bond": "C-C", "radicals_formed": "O=[C]O + Sc1[c]coc1", "bond_dissociation_enthalpy_ev": 4.997}
{"bond": "C-H", "radicals_formed": "O=C(O)c1[c]occ1S + [H]", "bond_dissociation_enthalpy_ev": 5.230}
{"bond": "C-H", "radicals_formed": "O=C(O)c1co[c]c1S + [H]", "bond_dissociation_enthalpy_ev": 5.278}